Reaction energies, calculated (gas phase, 298.15 K, ±0.9 kcal/mol)

{"reaction": "CCOc1nc(S(=O)(=O)CC)n(C(C)=O)n1 + C -> CC + CCOc1nc(S(C)(=O)=O)n(C(C)=O)n1", "type": "exchange of groups with methane", "delta_h_kcal_per_mol": 3.5, "gibbs_energy_of_reaction_kcal_per_mol": 2.5}
{"reaction": "CCOc1nc(S(=O)(=O)CC)n(C(C)=O)n1 + NO -> CCOc1nc(S(=O)(=O)CC)n(C(C)=NO)n1 + O", "type": "oxime formation", "delta_h_kcal_per_mol": -4.2, "gibbs_energy_of_reaction_kcal_per_mol": -3.0}
{"reaction": "CCOc1nc(S(=O)(=O)CC)n(C(C)=O)n1 + ClCl -> CCS(=O)(=O)c1nc(OCCCl)nn1C(C)=O + Cl", "type": "chlorination of a saturated carbon", "delta_h_kcal_per_mol": -25.9, "gibbs_energy_of_reaction_kcal_per_mol": -24.9}
{"reaction": "CCOc1nc(S(=O)(=O)CC)n(C(C)=O)n1 + C#N -> CCOc1nc(S(=O)(=O)CC)n(C(C)(O)C#N)n1", "type": "addition of hydrogen cyanide to the carbonyl group", "delta_h_kcal_per_mol": -6.1, "gibbs_energy_of_reaction_kcal_per_mol": 6.5}
{"reaction": "CCOc1nc(S(=O)(=O)CC)n(C(C)=O)n1 + CN -> CCOc1nc(S(=O)(=O)CC)n(C(C)=NC)n1 + O", "type": "imine formation with methylamine", "delta_h_kcal_per_mol": 1.8, "gibbs_energy_of_reaction_kcal_per_mol": 1.9}
{"reaction": "CCOc1nc(S(=O)(=O)CC)n(C(C)=O)n1 + ClCl -> CCOc1nc(S(=O)(=O)C(C)Cl)n(C(C)=O)n1 + Cl", "type": "chlorination of a saturated carbon", "delta_h_kcal_per_mol": -24.8, "gibbs_energy_of_reaction_kcal_per_mol": -24.1}
{"reaction": "CCOc1nc(S(=O)(=O)CC)n(C(C)=O)n1 + CO -> CCOc1nc(S(=O)(=O)CC)n(C(C)(O)OC)n1", "type": "addition of methanol to the carbonyl group", "delta_h_kcal_per_mol": -9.1, "gibbs_energy_of_reaction_kcal_per_mol": 4.6}
{"reaction": "CCOc1nc(S(=O)(=O)CC)n(C(C)=O)n1 + [H][H] -> CCOc1nc(S(=O)(=O)CC)n(C(C)O)n1", "type": "hydrogenation of the C=O bond", "delta_h_kcal_per_mol": -15.7, "gibbs_energy_of_reaction_kcal_per_mol": -6.6}
{"reaction": "CCOc1nc(S(N)(=O)=O)ncc1C(C)(C)C + ClCl -> CCOc1nc(S(N)(=O)=O)ncc1C(C)(C)CCl + Cl", "type": "chlorination of a saturated carbon", "delta_h_kcal_per_mol": -28.5, "gibbs_energy_of_reaction_kcal_per_mol": -27.4}
{"reaction": "CCOc1nc(S(N)(=O)=O)ncc1C(C)(C)C + C -> CC + COc1nc(S(N)(=O)=O)ncc1C(C)(C)C", "type": "exchange of groups with methane", "delta_h_kcal_per_mol": 6.0, "gibbs_energy_of_reaction_kcal_per_mol": 5.3}
{"reaction": "CCOc1nc(S(N)(=O)=O)ncc1C(C)(C)C + O[N+](=O)[O-] -> CCOc1nc(S(N)(=O)=O)nc([N+](=O)[O-])c1C(C)(C)C + O", "type": "nitration of the aromatic ring with nitric acid", "delta_h_kcal_per_mol": -20.0, "gibbs_energy_of_reaction_kcal_per_mol": -18.3}
{"reaction": "CCOc1nc(S(N)(=O)=O)ncc1C(C)(C)C + ClCl -> CC(Cl)Oc1nc(S(N)(=O)=O)ncc1C(C)(C)C + Cl", "type": "chlorination of a saturated carbon", "delta_h_kcal_per_mol": -28.7, "gibbs_energy_of_reaction_kcal_per_mol": -27.8}
{"reaction": "CCOc1nc(S(N)(=O)=O)ncc1C(C)(C)C + ClCl -> CCOc1nc(S(N)(=O)=O)nc(Cl)c1C(C)(C)C + Cl", "type": "chlorination of the aromatic ring", "delta_h_kcal_per_mol": -19.7, "gibbs_energy_of_reaction_kcal_per_mol": -19.1}
{"reaction": "CCOc1nc2c(cc1S(C)(=O)=O)CCC2 + ClCl -> CCOc1nc2c(c(Cl)c1S(C)(=O)=O)CCC2 + Cl", "type": "chlorination of the aromatic ring", "delta_h_kcal_per_mol": -22.1, "gibbs_energy_of_reaction_kcal_per_mol": -21.4}
{"reaction": "CCOc1nc2c(cc1S(C)(=O)=O)CCC2 + O[N+](=O)[O-] -> CCOc1nc2c(c([N+](=O)[O-])c1S(C)(=O)=O)CCC2 + O", "type": "nitration of the aromatic ring with nitric acid", "delta_h_kcal_per_mol": -19.7, "gibbs_energy_of_reaction_kcal_per_mol": -18.1}
{"reaction": "CCOc1nc2c(cc1S(C)(=O)=O)CCC2 + ClCl -> CC(Cl)Oc1nc2c(cc1S(C)(=O)=O)CCC2 + Cl", "type": "chlorination of a saturated carbon", "delta_h_kcal_per_mol": -31.9, "gibbs_energy_of_reaction_kcal_per_mol": -30.7}
{"reaction": "CCOc1nc2c(cc1S(C)(=O)=O)CCC2 + ClCl -> CCOc1nc2c(cc1S(=O)(=O)CCl)CCC2 + Cl", "type": "chlorination of a saturated carbon", "delta_h_kcal_per_mol": -23.8, "gibbs_energy_of_reaction_kcal_per_mol": -22.8}
{"reaction": "CCOc1nc2c(cc1S(C)(=O)=O)CCC2 + C -> CC + COc1nc2c(cc1S(C)(=O)=O)CCC2", "type": "exchange of groups with methane", "delta_h_kcal_per_mol": 6.0, "gibbs_energy_of_reaction_kcal_per_mol": 5.3}
{"reaction": "CCOc1nc2n[nH]nc2c(OCO)c1Br -> CCOc1nc2n[nH]nc2c(OC=O)c1Br + [H][H]", "type": "loss of hydrogen from the alcohol", "delta_h_kcal_per_mol": 12.1, "gibbs_energy_of_reaction_kcal_per_mol": 2.9}
{"reaction": "CCOc1nc2n[nH]nc2c(OCO)c1Br + ClCl -> CC(Cl)Oc1nc2n[nH]nc2c(OCO)c1Br + Cl", "type": "chlorination of a saturated carbon", "delta_h_kcal_per_mol": -29.0, "gibbs_energy_of_reaction_kcal_per_mol": -28.1}
{"reaction": "CCOc1nc2n[nH]nc2c(OCO)c1Br + Cl -> CCOc1nc2n[nH]nc2c(OCO)c1Cl + Br", "type": "exchange of bromine for chlorine", "delta_h_kcal_per_mol": 1.7, "gibbs_energy_of_reaction_kcal_per_mol": 1.7}
{"reaction": "CCOc1nc2n[nH]nc2c(OCO)c1Br + C -> CC + COc1nc2n[nH]nc2c(OCO)c1Br", "type": "exchange of groups with methane", "delta_h_kcal_per_mol": 5.9, "gibbs_energy_of_reaction_kcal_per_mol": 5.1}
{"reaction": "CCOc1nc2n[nH]nc2c(OCO)c1Br + ClCl -> OCOc1c(Br)c(OCCCl)nc2n[nH]nc12 + Cl", "type": "chlorination of a saturated carbon", "delta_h_kcal_per_mol": -26.6, "gibbs_energy_of_reaction_kcal_per_mol": -25.7}
{"reaction": "CCOc1nc[nH]c1N + O[N+](=O)[O-] -> CCOc1nc([N+](=O)[O-])[nH]c1N + O", "type": "nitration of the aromatic ring with nitric acid", "delta_h_kcal_per_mol": -28.5, "gibbs_energy_of_reaction_kcal_per_mol": -27.4}
{"reaction": "CCOc1nc[nH]c1N + C -> CC + COc1nc[nH]c1N", "type": "exchange of groups with methane", "delta_h_kcal_per_mol": 5.8, "gibbs_energy_of_reaction_kcal_per_mol": 5.0}
{"reaction": "CCOc1nc[nH]c1N + ClCl -> CC(Cl)Oc1nc[nH]c1N + Cl", "type": "chlorination of a saturated carbon", "delta_h_kcal_per_mol": -34.2, "gibbs_energy_of_reaction_kcal_per_mol": -33.0}
{"reaction": "CCOc1nc[nH]c1N + ClCl -> CCOc1nc(Cl)[nH]c1N + Cl", "type": "chlorination of the aromatic ring", "delta_h_kcal_per_mol": -27.4, "gibbs_energy_of_reaction_kcal_per_mol": -27.0}
{"reaction": "CCOc1nc[nH]c1N + ClCl -> Nc1[nH]cnc1OCCCl + Cl", "type": "chlorination of a saturated carbon", "delta_h_kcal_per_mol": -28.0, "gibbs_energy_of_reaction_kcal_per_mol": -26.7}
{"reaction": "CCOc1nc[nH]n1 + O[N+](=O)[O-] -> CCOc1n[nH]c([N+](=O)[O-])n1 + O", "type": "nitration of the aromatic ring with nitric acid", "delta_h_kcal_per_mol": -22.6, "gibbs_energy_of_reaction_kcal_per_mol": -21.3}
{"reaction": "CCOc1nc[nH]n1 + ClCl -> CC(Cl)Oc1nc[nH]n1 + Cl", "type": "chlorination of a saturated carbon", "delta_h_kcal_per_mol": -31.2, "gibbs_energy_of_reaction_kcal_per_mol": -30.4}
{"reaction": "CCOc1nc[nH]n1 + ClCl -> ClCCOc1nc[nH]n1 + Cl", "type": "chlorination of a saturated carbon", "delta_h_kcal_per_mol": -26.7, "gibbs_energy_of_reaction_kcal_per_mol": -26.2}
{"reaction": "CCOc1nc[nH]n1 + ClCl -> CCOc1n[nH]c(Cl)n1 + Cl", "type": "chlorination of the aromatic ring", "delta_h_kcal_per_mol": -26.6, "gibbs_energy_of_reaction_kcal_per_mol": -26.2}
{"reaction": "CCOc1nc[nH]n1 + C -> CC + COc1nc[nH]n1", "type": "exchange of groups with methane", "delta_h_kcal_per_mol": 5.9, "gibbs_energy_of_reaction_kcal_per_mol": 5.2}